## Tautomers, computed (isolated molecules, 298.15 K, from a machine-learned potential, ±1.5 kJ/mol)

tautomer A: tautomer B, ΔH (A to B) (kJ/mol), ΔG (A to B) (kJ/mol)
- CNc1cnnnc1: CN=c1cn[nH]nc1, 19.0, 18.3
- CNc1cnon1: CN=c1cno[nH]1, 88.9, 88.4
- CNc1csc(NN)c1: CNC1=CSC(=NN)C1, -4.7, -4.8
- CNc1nc(N)n[nH]1: CNc1nnc(N)[nH]1, 36.9, 37.0
- CNc1nc(N)n[nH]1: CNc1n[nH]c(=N)[nH]1, 54.6, 55.4
- CNc1nc(N)n[nH]1: CN=c1[nH]nc(N)[nH]1, 55.0, 55.3
- CNc1ncc[nH]1: CN=c1[nH]cc[nH]1, 41.2, 37.0